**Reaction thermochemistry, computed (gas phase, 298.15 K, from a machine-learned potential, ±0.8 kcal/mol)**

reaction	heat of reaction (kcal/mol)
CP(C)C1(N)CCC2(C)CCCCC2O1 + chlorine (ClCl) ⇌ CP(C)C1(N)CC(Cl)C2(C)CCCCC2O1 + hydrogen chloride (Cl)	-31.5
CP(C)C1(N)CCC2(C)CCCCC2O1 + chlorine (ClCl) ⇌ CP(C)C1(N)CCC2(C)CCCC(Cl)C2O1 + hydrogen chloride (Cl)	-30.4
CP(C)C1(NN)CCCOC1 + chlorine (ClCl) ⇌ CP(C)C1(NN)CCC(Cl)OC1 + hydrogen chloride (Cl)	-32.2
CP(C)C1(NN)CCCOC1 + chlorine (ClCl) ⇌ CP(CCl)C1(NN)CCCOC1 + hydrogen chloride (Cl)	-24.0